A relaxed molecule: calculated positions (Å); atoms in the order of the SMILES, hydrogens last

atom x y z
C1 0.048 0.342 2.347
C2 -0.816 0.450 1.330
C3 -2.299 0.533 1.556
C4 -0.383 0.559 -0.073
C5 0.536 -0.181 -0.725
C6 1.289 -1.319 -0.087
B7 0.815 0.157 -2.226
O8 1.750 -0.510 -2.973
O9 0.119 1.155 -2.841
H10 -0.302 0.294 3.369
H11 1.115 0.330 2.180
H12 -2.696 1.463 1.144
H13 -2.812 -0.285 1.051
H14 -2.539 0.494 2.616
H15 -0.907 1.314 -0.654
H16 0.831 -1.643 0.844
H17 1.328 -2.181 -0.758
H18 2.322 -1.038 0.135
H19 2.208 -1.191 -2.480
H20 0.393 1.260 -3.754

Bonds of each atom but hydrogen, with their lengths:
C1: C2 1.339, H10 1.081, H11 1.080
C2: C1 1.339, C3 1.502, C4 1.472
C3: C2 1.502, H12 1.092, H13 1.090, H14 1.088
C4: C2 1.472, C5 1.348, H15 1.087
C5: C4 1.348, C6 1.506, B7 1.564
C6: C5 1.506, H16 1.087, H17 1.093, H18 1.093
B7: C5 1.564, O8 1.370, O9 1.363
O8: B7 1.370, H19 0.957
O9: B7 1.363, H20 0.959

Double bonds: C1=C2, C4=C5

SMILES: C=C(C)/C=C(\C)B(O)O